**Vibrations of C[S@@](=O)/C=C/[C@@H](O)c1ccc(N)cc1, C10H13NO2S, calculated (isolated molecules, harmonic)**

Frequencies (harmonic, cm-1): 24, 37, 42, 112, 119, 142, 205, 222, 233, 241, 277, 290, 293, 329, 380, 394, 414, 437, 487, 540, 560, 619, 633, 662, 695, 742, 770, 790, 830, 833, 849, 872, 951, 953, 968, 976, 977, 994, 1033, 1092, 1111, 1122, 1144, 1181, 1196, 1227, 1251, 1300, 1308, 1315, 1329, 1356, 1371, 1407, 1454, 1472, 1475, 1558, 1634, 1657, 1674, 1683, 2994, 3043, 3151, 3159, 3167, 3167, 3172, 3183, 3190, 3197, 3569, 3672, 3843
Zero-point energy: 567 kJ/mol
Entropy at 298.15 K (vibrations below 60 cm^-1 counted as 60): 503.4 J/(mol K)
Rotational constants (GHz): 1.424, 0.249, 0.233